Calculated forces (±9 meV/Å), one bond to hydrogen stretched or pressed. Atoms in the order of the SMILES, hydrogens last

molecule,bond,relaxed length (Å),length (Å),"force on H, away from its neighbour (meV/Å)",energy above the relaxed shape (meV)
OC[C@@H]1O[C@@H]1[C@@H]1CO1,C7–H15,1.081,1.406,-4631,1020
CC(=O)CC(=O)CCC(=O)C(F)F,C8–H21,1.090,1.003,3745,151